**Tautomers, calculated (isolated molecules, 298.15 K, ±0.04 eV)**

tautomer A: tautomer B | ΔH (A to B) (eV) | ΔG (A to B) (eV)
N=C(O)C1=C(CO)NC(=CCc2cccnc2)C(Cl)=C1: NC(=O)c1cc(Cl)c(CCc2cccnc2)nc1CO | -1.514 | -1.467
N=C(O)C1C=C(Cl)C(=CCc2cccnc2)N=C1CO: NC(=O)c1cc(Cl)c(CCc2cccnc2)nc1CO | -1.831 | -1.753
NC(=O)C1=C(CO)NC(=CCc2cccnc2)C(Cl)=C1: NC(=O)c1cc(Cl)c(CCc2cccnc2)nc1CO | -0.939 | -0.884
N=C(O)c1cc(Cl)c(CCc2cccnc2)nc1CO: NC(=O)c1cc(Cl)c(CCc2cccnc2)nc1CO | -0.673 | -0.667
N=C(O)c1cc(Cl)cc(C(=O)N(C(=O)O)c2nnn[nH]2)c1: NC(=O)c1cc(Cl)cc(C(=O)N(C(=O)O)c2nnn[nH]2)c1 | -0.522 | -0.531
N=C(O)c1cc(Cl)cc(C(=O)N(C(=O)O)c2nn[nH]n2)c1: NC(=O)c1cc(Cl)cc(C(=O)N(C(=O)O)c2nnn[nH]2)c1 | -0.681 | -0.650
NC(=O)c1cc(Cl)cc(C(=O)N(C(=O)O)c2nn[nH]n2)c1: NC(=O)c1cc(Cl)cc(C(=O)N(C(=O)O)c2nnn[nH]2)c1 | -0.181 | -0.133
NC(O)=C1C=C(NC(=O)c2nnns2)N=N1: NC(=O)c1cc(NC(=O)c2nnns2)n[nH]1 | -1.114 | -1.139
N=C(O)C1C=C(N=C(O)c2nnns2)N=N1: NC(=O)c1cc(NC(=O)c2nnns2)n[nH]1 | -2.322 | -2.363
N=C(O)C1=NN=C(N=C(O)c2nnns2)C1: NC(=O)c1cc(NC(=O)c2nnns2)n[nH]1 | -1.706 | -1.748
N=C(O)c1cc(N=C(O)c2nnns2)n[nH]1: NC(=O)c1cc(NC(=O)c2nnns2)n[nH]1 | -0.962 | -1.008